**Calculated electron affinities of radicals (isolated molecules, 298.15 K, machine-learned potential, ±0.5 kcal/mol)**

radical                   anion                      electron affinity (kcal/mol)
[C]#CCc1ccc(C(F)(F)F)cc1  [C-]#CCc1ccc(C(F)(F)F)cc1  73.8
[C]#CCc1cccs1             [C-]#CCc1cccs1             72.1
C=CCC#C[CH]C#N            C=CCC#C[CH-]C#N            46.0